**Geometry (computed, gas phase, Å, at the energy minimum)**

C#CCCN(C)/C=C/C1CCC1, C11H17N

29
C11H17N
C -4.6260 0.6253 3.0405
C -3.6968 0.7731 2.2868
C -2.5988 0.9036 1.3351
C -2.6957 -0.1514 0.2217
N -1.6181 -0.0806 -0.7429
C -1.6043 1.0944 -1.5821
C -0.3889 -0.5548 -0.3102
C 0.8267 -0.1219 -0.6808
C 2.0841 -0.7781 -0.2384
C 3.2204 0.0892 0.3626
C 4.2401 -0.8307 -0.3413
C 3.1090 -1.2566 -1.3007
H -5.4383 0.5099 3.7137
H -1.6434 0.7947 1.8511
H -2.6162 1.9033 0.8990
H -2.6910 -1.1446 0.6711
H -3.6438 -0.0352 -0.3038
H -1.0315 0.8903 -2.4854
H -2.6260 1.3372 -1.8670
H -1.1575 1.9670 -1.0888
H -0.4682 -1.3951 0.3721
H 0.9286 0.7257 -1.3495
H 1.8585 -1.6024 0.4423
H 3.2128 1.0830 -0.0868
H 3.2649 0.1879 1.4454
H 5.1298 -0.3751 -0.7691
H 4.5383 -1.6550 0.3051
H 3.0727 -0.6084 -2.1771
H 3.0586 -2.2947 -1.6227

Rotational constants (GHz): 2.053, 0.329, 0.302

C#CCCN(C)/C=C/Cc1ccccc1, C14H17N

32
C14H17N
C -2.0039 -1.9384 -0.8950
C -1.2246 -2.0096 -1.8122
C -0.2614 -2.1194 -2.9048
C 1.1906 -2.2656 -2.4191
N 1.7454 -1.1092 -1.7536
C 1.8950 0.0785 -2.5589
C 1.4309 -0.9290 -0.4162
C 1.3987 0.2304 0.2568
C 1.1057 0.2889 1.7250
C -0.1385 1.0811 2.0662
C -0.1873 1.8617 3.2201
C -1.3386 2.5646 3.5603
C -2.4623 2.4971 2.7444
C -2.4228 1.7249 1.5877
C -1.2694 1.0248 1.2505
H -2.6828 -1.8621 -0.0817
H -0.3450 -1.2455 -3.5533
H -0.5115 -2.9895 -3.5148
H 1.2554 -3.1132 -1.7370
H 1.8146 -2.4898 -3.2859
H 2.6839 0.7045 -2.1439
H 2.1794 -0.2094 -3.5692
H 0.9773 0.6786 -2.6054
H 1.2283 -1.8558 0.1086
H 1.5582 1.1726 -0.2521
H 1.9468 0.7244 2.2705
H 0.9912 -0.7312 2.1040
H 0.6865 1.9208 3.8573
H -1.3556 3.1670 4.4579
H -3.3575 3.0443 3.0044
H -3.2905 1.6712 0.9441
H -1.2362 0.4321 0.3455

Rotational constants (GHz): 1.122, 0.310, 0.266

C#CCCN(C)/C=C\Cc1ccccc1, C14H17N

32
C14H17N
C 2.2044 0.4676 -2.6053
C 1.7969 -0.3093 -1.7782
C 1.2485 -1.2323 -0.7909
C -0.2712 -1.3836 -0.9598
N -0.8818 -2.2708 0.0205
C -0.6130 -3.6768 -0.2277
C -0.7912 -1.9114 1.3704
C -1.1029 -0.7325 1.9306
C -1.7030 0.4557 1.2396
C -0.7232 1.5022 0.7435
C -1.0928 2.3581 -0.2949
C -0.2227 3.3371 -0.7586
C 1.0374 3.4769 -0.1871
C 1.4163 2.6308 0.8476
C 0.5420 1.6506 1.3081
H 2.5759 1.1555 -3.3230
H 1.7389 -2.2021 -0.8861
H 1.4548 -0.8533 0.2114
H -0.4890 -1.7818 -1.9509
H -0.7210 -0.3970 -0.9068
H -1.2301 -4.2853 0.4292
H 0.4363 -3.9537 -0.0680
H -0.8783 -3.9147 -1.2560
H -0.4524 -2.7084 2.0251
H -0.9428 -0.6629 2.9984
H -2.3910 0.9417 1.9361
H -2.3140 0.1171 0.4002
H -2.0705 2.2490 -0.7488
H -0.5254 3.9850 -1.5695
H 1.7194 4.2326 -0.5501
H 2.3959 2.7278 1.2946
H 0.8494 0.9881 2.1065

Rotational constants (GHz): 0.870, 0.470, 0.358

C#CCCN(C)/C=C/Cl, C7H10ClN

19
C7H10ClN
C 3.9713 -0.0794 0.5318
C 2.8397 0.0618 0.1418
C 1.4464 0.2118 -0.2645
C 0.4948 -0.1745 0.8777
N -0.9085 -0.0532 0.5360
C -1.4034 1.2903 0.3429
C -1.4123 -1.0308 -0.3002
C -2.3963 -0.8672 -1.1944
Cl -3.0144 -2.2201 -2.0785
H 4.9742 -0.2000 0.8587
H 1.2425 -0.4171 -1.1327
H 1.2654 1.2446 -0.5656
H 0.6941 0.4549 1.7448
H 0.6891 -1.2061 1.1705
H -1.1863 1.6856 -0.6572
H -2.4836 1.3018 0.4836
H -0.9507 1.9443 1.0846
H -0.9732 -2.0116 -0.1672
H -2.8887 0.0648 -1.4120

Rotational constants (GHz): 2.741, 0.522, 0.462

C#CCCN(C)/C=C/F, C7H10FN

19
C7H10FN
C -3.2524 -1.6722 -1.5845
C -2.4353 -1.0005 -1.0065
C -1.3965 -0.2217 -0.3411
C 0.0037 -0.7123 -0.7398
N 1.0884 0.0145 -0.1086
C 1.2295 1.3950 -0.5115
C 1.2595 -0.2440 1.2456
C 1.6436 0.6417 2.1665
F 1.8757 0.2252 3.4316
H -3.9855 -2.2537 -2.0856
H -1.5128 -0.2956 0.7413
H -1.5095 0.8306 -0.6056
H 0.1200 -0.6311 -1.8204
H 0.1004 -1.7663 -0.4792
H 2.2374 1.7383 -0.2799
H 1.0775 1.4680 -1.5860
H 0.5185 2.0638 -0.0089
H 1.1016 -1.2715 1.5471
H 1.8362 1.6919 2.0253

Rotational constants (GHz): 3.261, 0.689, 0.611

C#CCCN(C)/C=C/N(C)C, C9H16N2

27
C9H16N2
C 1.7712 -4.2082 1.9059
C 1.3828 -3.0804 1.7300
C 0.8555 -1.7394 1.5033
C -0.6387 -1.7808 1.1429
N -1.2152 -0.4837 0.8465
C -1.2930 0.4139 1.9746
C -0.7705 0.0748 -0.3602
C -0.5576 1.3835 -0.5842
N -0.3029 1.9710 -1.8341
C -0.0853 1.0465 -2.9215
C 0.7227 2.9964 -1.7712
H 2.1291 -5.1952 2.0615
H 1.0068 -1.1350 2.3987
H 1.4050 -1.2570 0.6931
H -0.7729 -2.4216 0.2709
H -1.1966 -2.2289 1.9653
H -1.6393 -0.1420 2.8437
H -0.3317 0.8866 2.2210
H -2.0111 1.2053 1.7620
H -0.6735 -0.6502 -1.1570
H -0.6407 2.1028 0.2188
H 0.7837 0.3931 -2.7503
H 0.0822 1.6107 -3.8363
H -0.9655 0.4206 -3.0583
H 0.4900 3.6939 -0.9687
H 1.7215 2.5772 -1.5858
H 0.7441 3.5461 -2.7106

Rotational constants (GHz): 1.850, 0.467, 0.418